**Bond strengths, computed (isolated molecules, 298.15 K, some bonds left out, ±0.5 kcal/mol)**

**CC=CCN=[N+]=[N-]**

bond	radicals formed	bond dissociation enthalpy (kcal/mol)
C-C	methyl radical, [CH3] + [CH]=CCN=[N+]=[N-]	102.5
C-C	[CH]=CC + [CH2]N=[N+]=[N-]	93.2
C-N	[CH2]C=CC + [N]=[N+]=[N-]	57.9
C-H	[CH2]C=CCN=[N+]=[N-] + hydrogen atom, [H]	87.9
C-H	C[C]=CCN=[N+]=[N-] + hydrogen atom, [H]	108.4
C-H	CC=[C]CN=[N+]=[N-] + hydrogen atom, [H]	110.0
C-H	CC=C[CH]N=[N+]=[N-] + hydrogen atom, [H]	79.8

**CC=CCON=O**

bond	radicals formed	bond dissociation enthalpy (kcal/mol)
C-C	methyl radical, [CH3] + [CH]=CCON=O	102.5
C-C	[CH]=CC + [CH2]ON=O	98.7
C-O	[CH2]C=CC + [O]N=O	44.8
N-O	CC=CC[O] + [N]=O	41.8
C-H	[CH2]C=CCON=O + hydrogen atom, [H]	87.6
C-H	C[C]=CCON=O + hydrogen atom, [H]	108.5
C-H	CC=[C]CON=O + hydrogen atom, [H]	110.1
C-H	CC=C[CH]ON=O + hydrogen atom, [H]	82.7

**CC=CCOP(=O)(OC)OC**

bond	radicals formed	bond dissociation enthalpy (kcal/mol)
C-C	methyl radical, [CH3] + [CH]=CCOP(=O)(OC)OC	102.5
C-C	[CH]=CC + [CH2]OP(=O)(OC)OC	101.1
C-O	[CH2]C=CC + COP([O])(=O)OC	76.8
O-P	CC=CC[O] + CO[P](=O)OC	113.0
O-P	CC=CCO[P](=O)OC + methoxy radical, C[O]	112.8
C-O	CC=CCOP([O])(=O)OC + methyl radical, [CH3]	89.9
C-H	[CH2]C=CCOP(=O)(OC)OC + hydrogen atom, [H]	86.9
C-H	C[C]=CCOP(=O)(OC)OC + hydrogen atom, [H]	108.0
C-H	CC=[C]COP(=O)(OC)OC + hydrogen atom, [H]	110.4
C-H	CC=C[CH]OP(=O)(OC)OC + hydrogen atom, [H]	83.8
C-H	[CH2]OP(=O)(OC)OCC=CC + hydrogen atom, [H]	99.9

**CC=CCOS(C)(=O)=O**

bond	radicals formed	bond dissociation enthalpy (kcal/mol)
C-C	methyl radical, [CH3] + [CH]=CCOS(C)(=O)=O	102.6
C-C	[CH]=CC + [CH2]OS(C)(=O)=O	101.5
C-O	[CH2]C=CC + CS([O])(=O)=O	72.9
O-S	CC=CC[O] + C[S](=O)=O	81.6
C-S	CC=CCO[S](=O)=O + methyl radical, [CH3]	77.2
C-H	[CH2]C=CCOS(C)(=O)=O + hydrogen atom, [H]	86.8
C-H	C[C]=CCOS(C)(=O)=O + hydrogen atom, [H]	108.7
C-H	CC=[C]COS(C)(=O)=O + hydrogen atom, [H]	110.9
C-H	CC=C[CH]OS(C)(=O)=O + hydrogen atom, [H]	85.5
C-H	[CH2]S(=O)(=O)OCC=CC + hydrogen atom, [H]	105.1

**CC=CCP(=O)(O)O**

bond	radicals formed	bond dissociation enthalpy (kcal/mol)
C-C	methyl radical, [CH3] + [CH]=CCP(=O)(O)O	102.7
C-C	[CH]=CC + [CH2]P(=O)(O)O	101.8
C-P	[CH2]C=CC + O=[P](O)O	77.9
O-P	CC=CC[P](=O)O + hydroxyl radical, [OH]	121.1
C-H	[CH2]C=CCP(=O)(O)O + hydrogen atom, [H]	87.2
C-H	C[C]=CCP(=O)(O)O + hydrogen atom, [H]	108.6
C-H	CC=[C]CP(=O)(O)O + hydrogen atom, [H]	109.8
C-H	CC=C[CH]P(=O)(O)O + hydrogen atom, [H]	86.7
O-H	CC=CCP([O])(=O)O + hydrogen atom, [H]	114.9

**CCC=CCOOC**

bond	radicals formed	bond dissociation enthalpy (kcal/mol)
C-C	methyl radical, [CH3] + [CH2]C=CCOOC	74.9
C-C	ethyl radical, [CH2]C + [CH]=CCOOC	101.1
C-O	[CH2]C=CCC + CO[O]	53.9
O-O	CCC=CC[O] + methoxy radical, C[O]	38.8
C-O	CCC=CCO[O] + methyl radical, [CH3]	66.8
C-H	[CH2]CC=CCOOC + hydrogen atom, [H]	101.9
C-H	C[CH]C=CCOOC + hydrogen atom, [H]	84.7
C-H	CC[C]=CCOOC + hydrogen atom, [H]	108.3
C-H	CCC=[C]COOC + hydrogen atom, [H]	109.9